Reaction enthalpies from bond strengths, calculated (isolated molecules, 298.15 K, bond dissociation enthalpies in kcal/mol, ±0.5 kcal/mol):

NCC(C=O)CC1CO1 + hydrogen peroxide, OO → hydroxyoxirane, OC1CO1 + NCC(C=O)CO
Broken: C-C in NCC(C=O)CC1CO1 96.9, O-O in hydrogen peroxide, OO 50.1
Formed: C-O in hydroxyoxirane, OC1CO1 105.5, C-O in NCC(C=O)CO 97.5
ΔH = 147.0 - 203.0 = -56.0 kcal/mol

O=[N+]([O-])c1nnns1 + ammonia, N → Nc1nnns1 + O=[NH+][O-]
Broken: C-N in O=[N+]([O-])c1nnns1 61.8, N-H in ammonia, N 107.2
Formed: C-N in Nc1nnns1 110.9, N-H in O=[NH+][O-] 70.4
ΔH = 169.0 - 181.3 = -12.3 kcal/mol

C=CCC(C=O)=NO + ammonia, N → NCC(C=O)=NO + ethylene, C=C
Broken: C-C in C=CCC(C=O)=NO 88.0, N-H in ammonia, N 107.2
Formed: C-N in NCC(C=O)=NO 72.5, C-H in ethylene, C=C 110.5
ΔH = 195.2 - 183.0 = 12.2 kcal/mol